Bond lengths and angles of Cn1cc(N(CN)/C(=C\[C@@H]2C[C@@H]3CCO[C@@H]3S2)CCO)nc1Cl, calculated (isolated molecules, atoms numbered as in the SMILES, hydrogens last)

bond: length (Å)
C1-N2: 1.448
N2:C3: 1.386
C3:C4: 1.371
C4-N5: 1.385
N5-C6: 1.444
C6-N7: 1.465
N5-C8: 1.418
C8=C9: 1.345
C9-C10: 1.498
C10-C11: 1.521
C11-C12: 1.528
C12-C13: 1.526
C13-C14: 1.523
C14-O15: 1.433
O15-C16: 1.424
C16-S17: 1.813
C8-C18: 1.507
C18-C19: 1.543
C19-O20: 1.408
C4:N21: 1.376
N21:C22: 1.315
C22-Cl23: 1.705
C22:N2: 1.344
S17-C10: 1.850
C16-C12: 1.532

angle: value (degrees)
C1-N2-C3: 124.6
C1-N2-C22: 128.9
C3-N2-C22: 106.3
N2-C3-C4: 105.2
C3-C4-N5: 129.8
C3-C4-N21: 110.7
N5-C4-N21: 119.4
C4-N5-C6: 117.2
C4-N5-C8: 120.5
C6-N5-C8: 120.6
N5-C6-N7: 112.5
N5-C8-C9: 123.6
N5-C8-C18: 116.2
C9-C8-C18: 120.3